Conformers, computed (gas phase, atoms numbered as in the SMILES, hydrogens last, ±0.4 kJ/mol)

N#Cc1ccc(/C=C\[C@@H]2C[C@H]2C=O)cc1:

conformer	shape	ΔE (kJ/mol)
1	C5-C6-C7-C8 -35°; C7-C8-C9-C10 -165°; C10-C11-C12-O13 33°	0.0
2	C5-C6-C7-C8 33°; C7-C8-C9-C10 125°; C10-C11-C12-O13 39°	3.4
3	C5-C6-C7-C8 35°; C7-C8-C9-C10 122°; C10-C11-C12-O13 37°	3.6

CC(=O)N[C@@H]1CO[C@@H](Br)[C@@H](CCC[C@@H]2CCC[C@@H](C(=O)O)CC2)C1:

conformer	shape	ΔE (kJ/mol)
1	C1-C2-N4-C5 -178°; C2-N4-C5-C6 -161°; C8-C10-C11-C12 -53°; C10-C11-C12-C13 -179°; C11-C12-C13-C14 174°; N4 on C5 axial; Br9 on C8 axial; C11 on C10 equatorial	0.0
2	C1-C2-N4-C5 177°; C2-N4-C5-C6 -77°; C8-C10-C11-C12 -54°; C10-C11-C12-C13 -174°; C11-C12-C13-C14 -97°; N4 on C5 axial; Br9 on C8 axial; C11 on C10 equatorial	9.6
3	C1-C2-N4-C5 175°; C2-N4-C5-C6 -77°; C8-C10-C11-C12 -54°; C10-C11-C12-C13 -171°; C11-C12-C13-C14 -57°; N4 on C5 axial; Br9 on C8 axial; C11 on C10 equatorial	9.9
4	C1-C2-N4-C5 9°; C2-N4-C5-C6 -156°; C8-C10-C11-C12 -54°; C10-C11-C12-C13 179°; C11-C12-C13-C14 59°; N4 on C5 axial; Br9 on C8 axial; C11 on C10 equatorial	14.8
5	C1-C2-N4-C5 15°; C2-N4-C5-C6 -162°; C8-C10-C11-C12 -165°; C10-C11-C12-C13 62°; C11-C12-C13-C14 -92°; N4 on C5 axial; Br9 on C8 axial; C11 on C10 equatorial	19.9

CC(=O)N[C@@H]1CO[C@@H](Br)[C@H](CCC[C@H]2CCC[C@@H](C(=O)O)CC2)C1:

conformer	shape	ΔE (kJ/mol)
1	C1-C2-N4-C5 174°; C2-N4-C5-C6 -77°; C8-C10-C11-C12 96°; C10-C11-C12-C13 -61°; C11-C12-C13-C14 -178°; N4 on C5 axial; Br9 on C8 axial; C11 on C10 axial	0.0
2	C1-C2-N4-C5 -178°; C2-N4-C5-C6 -78°; C8-C10-C11-C12 110°; C10-C11-C12-C13 176°; C11-C12-C13-C14 59°; N4 on C5 equatorial; Br9 on C8 equatorial; C11 on C10 equatorial	6.1
3	C1-C2-N4-C5 -177°; C2-N4-C5-C6 -164°; C8-C10-C11-C12 80°; C10-C11-C12-C13 71°; C11-C12-C13-C14 175°; N4 on C5 axial; Br9 on C8 axial; C11 on C10 axial	7.2
4	C1-C2-N4-C5 179°; C2-N4-C5-C6 -74°; C8-C10-C11-C12 63°; C10-C11-C12-C13 178°; C11-C12-C13-C14 -61°	8.4
5	C1-C2-N4-C5 15°; C2-N4-C5-C6 -161°; C8-C10-C11-C12 -169°; C10-C11-C12-C13 -57°; C11-C12-C13-C14 176°; N4 on C5 axial; Br9 on C8 axial; C11 on C10 axial	13.2

CC(=O)N[C@@H]1CO[C@@H](Br)[C@H](CCC[C@H]2CCC[C@H](C(=O)O)CC2)C1:

conformer	shape	ΔE (kJ/mol)
1	C1-C2-N4-C5 179°; C2-N4-C5-C6 -73°; C8-C10-C11-C12 65°; C10-C11-C12-C13 66°; C11-C12-C13-C14 172°	0.0
2	C1-C2-N4-C5 178°; C2-N4-C5-C6 -74°; C8-C10-C11-C12 78°; C10-C11-C12-C13 178°; C11-C12-C13-C14 171°; N4 on C5 axial; Br9 on C8 axial; C11 on C10 axial	7.2
3	C1-C2-N4-C5 -176°; C2-N4-C5-C6 -157°; C8-C10-C11-C12 176°; C10-C11-C12-C13 -172°; C11-C12-C13-C14 -60°	8.6
4	C1-C2-N4-C5 -176°; C2-N4-C5-C6 -158°; C8-C10-C11-C12 178°; C10-C11-C12-C13 -176°; C11-C12-C13-C14 175°	9.8
5	C1-C2-N4-C5 -172°; C2-N4-C5-C6 -160°; C8-C10-C11-C12 -43°; C10-C11-C12-C13 -62°; C11-C12-C13-C14 -55°; N4 on C5 equatorial; Br9 on C8 equatorial; C11 on C10 equatorial	10.4

CC(=O)N[C@@H]1CO[C@H](Br)[C@@H](CCC[C@@H]2CCC[C@@H](C(=O)O)CC2)C1:

conformer	shape	ΔE (kJ/mol)
1	C1-C2-N4-C5 178°; C2-N4-C5-C6 -81°; C8-C10-C11-C12 -66°; C10-C11-C12-C13 -173°; C11-C12-C13-C14 -174°; N4 on C5 equatorial; Br9 on C8 axial; C11 on C10 axial	0.0
2	C1-C2-N4-C5 179°; C2-N4-C5-C6 -86°; C8-C10-C11-C12 174°; C10-C11-C12-C13 57°; C11-C12-C13-C14 -179°; N4 on C5 equatorial; Br9 on C8 axial; C11 on C10 axial	5.5
3	C1-C2-N4-C5 179°; C2-N4-C5-C6 70°; C8-C10-C11-C12 -67°; C10-C11-C12-C13 -65°; C11-C12-C13-C14 -177°	13.4
4	C1-C2-N4-C5 -175°; C2-N4-C5-C6 -138°; C8-C10-C11-C12 -60°; C10-C11-C12-C13 -52°; C11-C12-C13-C14 -57°; N4 on C5 equatorial; Br9 on C8 axial; C11 on C10 axial	14.1
5	C1-C2-N4-C5 -177°; C2-N4-C5-C6 -161°; C8-C10-C11-C12 54°; C10-C11-C12-C13 180°; C11-C12-C13-C14 -59°; N4 on C5 axial; Br9 on C8 equatorial; C11 on C10 equatorial	16.0

C(=C\c1ccc[nH]1)/c1cc[nH]c1:

conformer	shape	ΔE (kJ/mol)
1	C1-C2-C3-C4 -180°; C2-C1-C8-C9 0°	0.0
2	C1-C2-C3-C4 0°; C2-C1-C8-C9 0°	3.4
3	C1-C2-C3-C4 173°; C2-C1-C8-C9 162°	4.3